**Reaction enthalpies from bond strengths, calculated (isolated molecules, 298.15 K, bond dissociation enthalpies in kJ/mol, from a machine-learned potential, ±2 kJ/mol)**

BrC1CCCCO1 + OO → OC1CCCC(Br)O1 + O: ΔH -296.7 kJ/mol
  broken: C-H in BrC1CCCCO1 409.3, O-O in OO 209.5
  formed: C-O in OC1CCCC(Br)O1 419.1, H-O in O 496.4